Computed bond strengths (gas phase, 298.15 K, from a machine-learned potential, ±0.02 eV)

**C#Cc1nc(N(C)C)cs1**

bond: radicals formed; bond dissociation enthalpy (eV)
- C-C: [C]#C + CN(C)c1cs[c]n1; 5.936
- C-H: [C]#Cc1nc(N(C)C)cs1 + [H]; 5.394
- C-H: C#Cc1nc(N(C)C)[c]s1 + [H]; 4.786
- C-N: C#Cc1n[c]cs1 + C[N]C; 4.351
- C-H: C#Cc1nc(N([CH2])C)cs1 + [H]; 3.973
- C-N: C#Cc1nc([N]C)cs1 + [CH3]; 3.065

**C#Cc1nc(NC(C)=O)cs1**

- C-C: [C]#C + CC(=O)Nc1cs[c]n1; 5.976
- C-H: [C]#Cc1nc(NC(C)=O)cs1 + [H]; 5.580
- C-H: C#Cc1nc(NC(C)=O)[c]s1 + [H]; 5.178
- C-N: C#Cc1n[c]cs1 + CC([NH])=O; 5.013
- N-H: C#Cc1nc([N]C(C)=O)cs1 + [H]; 4.310
- C-H: C#Cc1nc(NC([CH2])=O)cs1 + [H]; 4.244
- C-C: C#Cc1nc(N[C]=O)cs1 + [CH3]; 3.888
- C-N: C#Cc1nc([NH])cs1 + C[C]=O; 3.654

**C#Cc1nc(O)cs1**

- C-C: [C]#C + Oc1cs[c]n1; 5.986
- C-H: [C]#Cc1nc(O)cs1 + [H]; 5.542
- C-H: C#Cc1nc(O)[c]s1 + [H]; 5.217
- C-O: C#Cc1n[c]cs1 + [OH]; 5.017
- O-H: C#Cc1nc([O])cs1 + [H]; 3.728

**C#Cc1nc(OC(C)=O)cs1**

- C-C: [C]#C + CC(=O)Oc1cs[c]n1; 5.960
- C-H: [C]#Cc1nc(OC(C)=O)cs1 + [H]; 5.646
- C-H: C#Cc1nc(OC(C)=O)[c]s1 + [H]; 5.136
- C-O: C#Cc1n[c]cs1 + CC([O])=O; 4.432
- C-H: C#Cc1nc(OC([CH2])=O)cs1 + [H]; 4.258
- C-C: C#Cc1nc(O[C]=O)cs1 + [CH3]; 4.116
- C-O: C#Cc1nc([O])cs1 + C[C]=O; 3.145

**C#Cc1nc(OC)cs1**

- C-C: [C]#C + COc1cs[c]n1; 5.973
- C-H: [C]#Cc1nc(OC)cs1 + [H]; 5.466
- C-H: C#Cc1nc(OC)[c]s1 + [H]; 5.196
- C-O: C#Cc1n[c]cs1 + C[O]; 4.565
- C-H: C#Cc1nc(O[CH2])cs1 + [H]; 4.269
- C-O: C#Cc1nc([O])cs1 + [CH3]; 2.716

**C#Cc1nc(S(C)(=O)=O)cs1**

- C-C: [C]#C + CS(=O)(=O)c1cs[c]n1; 5.959
- C-H: [C]#Cc1nc(S(C)(=O)=O)cs1 + [H]; 5.740
- C-H: C#Cc1nc(S(C)(=O)=O)[c]s1 + [H]; 5.240
- C-H: C#Cc1nc(S([CH2])(=O)=O)cs1 + [H]; 4.544
- C-S: C#Cc1n[c]cs1 + C[S](=O)=O; 3.570
- C-S: C#Cc1nc([S](=O)=O)cs1 + [CH3]; 3.208